# Bond dissociation enthalpy by substituent (computed, gas phase, 298.15 K, from a machine-learned potential, ±0.5 kcal/mol)

| substituent | molecule | product | bond dissociation enthalpy (kcal/mol) |
| --- | --- | --- | --- |
| acetamido | CC(=O)NCCC(C)CO | CC(=O)N[CH]CC(C)CO + [H] | 90.8 |
| methoxycarbonyl | COC(=O)CCC(C)CO | COC(=O)[CH]CC(C)CO + [H] | 92.6 |
| amino | CC(CO)CCN | CC(CO)C[CH]N + [H] | 93.6 |
| hydroxy | CC(CO)CCO | CC(CO)C[CH]O + [H] | 94.9 |
| nitro | CC(CO)CC[N+](=O)[O-] | CC(CO)C[CH][N+](=O)[O-] + [H] | 95.6 |
| acetoxy | CC(=O)OCCC(C)CO | CC(=O)O[CH]CC(C)CO + [H] | 97.7 |
| methylsulfonyl | CC(CO)CCS(C)(=O)=O | CC(CO)C[CH]S(C)(=O)=O + [H] | 97.7 |
| methyl | CCCC(C)CO | C[CH]CC(C)CO + [H] | 98.4 |
| ethyl | CCCCC(C)CO | CC[CH]CC(C)CO + [H] | 98.6 |
| isopropyl | CC(C)CCC(C)CO | CC(C)[CH]CC(C)CO + [H] | 98.7 |
| aminomethyl | CC(CO)CCCN | CC(CO)C[CH]CN + [H] | 98.9 |
| H | CCC(C)CO | [CH2]CC(C)CO + [H] | 101.2 |